**Computed bond strengths (isolated molecules, 298.15 K, some bonds left out, machine-learned potential, ±0.5 kcal/mol)**

CS(=O)(=O)C1CCC(F)C1

bond: radicals formed; bond dissociation enthalpy (kcal/mol)
- C-S: C[S](=O)=O + FC1C[CH]CC1; 70.8
- C-S: methyl radical, [CH3] + O=[S](=O)C1CCC(F)C1; 71.8
- C-H: CS(=O)(=O)[C]1CCC(F)C1 + hydrogen atom, [H]; 97.1
- C-H: CS(=O)(=O)C1[CH]CC(F)C1 + hydrogen atom, [H]; 97.7
- C-H: CS(=O)(=O)C1[CH]C(F)CC1 + hydrogen atom, [H]; 98.4
- C-H: CS(=O)(=O)C1C[CH]C(F)C1 + hydrogen atom, [H]; 99.1
- C-H: CS(=O)(=O)C1CC[C](F)C1 + hydrogen atom, [H]; 100.5
- C-H: [CH2]S(=O)(=O)C1CCC(F)C1 + hydrogen atom, [H]; 104.5
- C-F: CS(=O)(=O)C1C[CH]CC1 + fluorine atom, [F]; 114.3

C[Si](C)(C)c1ccc(-c2ccccc2)cc1

- C-Si: methyl radical, [CH3] + C[Si](C)c1ccc(-c2ccccc2)cc1; 91.3
- C-H: [CH2][Si](C)(C)c1ccc(-c2ccccc2)cc1 + hydrogen atom, [H]; 101.4
- C-Si: C[Si](C)C + [c]1ccc(-c2ccccc2)cc1; 103.5
- C-H: C[Si](C)(C)c1[c]cc(-c2ccccc2)cc1 + hydrogen atom, [H]; 110.9
- C-H: C[Si](C)(C)c1c[c]c(-c2ccccc2)cc1 + hydrogen atom, [H]; 112.1
- C-H: C[Si](C)(C)c1ccc(-c2[c]cccc2)cc1 + hydrogen atom, [H]; 112.5
- C-H: C[Si](C)(C)c1ccc(-c2c[c]ccc2)cc1 + hydrogen atom, [H]; 112.6
- C-H: C[Si](C)(C)c1ccc(-c2cc[c]cc2)cc1 + hydrogen atom, [H]; 113.0
- C-C: C[Si](C)(C)c1cc[c]cc1 + phenyl radical, [c]1ccccc1; 117.9

CC(=O)C(O)(OB(O)c1cccnc1)c1ccc(CN)cn1

- C-C: acetyl radical, C[C]=O + NCc1ccc([C](O)OB(O)c2cccnc2)nc1; 64.0
- C-N: [CH2]c1ccc(C(O)(OB(O)c2cccnc2)C(C)=O)nc1 + amino radical, [NH2]; 73.1
- C-O: CC(=O)[C](O)c1ccc(CN)cn1 + [O]B(O)c1cccnc1; 74.6
- C-H: CC(=O)C(O)(OB(O)c1cccnc1)c1ccc([CH]N)cn1 + hydrogen atom, [H]; 79.3
- C-C: CC(=O)[C](O)OB(O)c1cccnc1 + NCc1cc[c]nc1; 81.2
- C-C: methyl radical, [CH3] + NCc1ccc(C(O)([C]=O)OB(O)c2cccnc2)nc1; 90.9
- C-O: CC(=O)[C](OB(O)c1cccnc1)c1ccc(CN)cn1 + hydroxyl radical, [OH]; 93.9
- C-H: [CH2]C(=O)C(O)(OB(O)c1cccnc1)c1ccc(CN)cn1 + hydrogen atom, [H]; 95.7
- C-C: CC(=O)C(O)(OB(O)c1cccnc1)c1cc[c]cn1 + [CH2]N; 96.5
- N-H: CC(=O)C(O)(OB(O)c1cccnc1)c1ccc(C[NH])cn1 + hydrogen atom, [H]; 100.3
- C-H: CC(=O)C(O)(OB(O)c1cc[c]nc1)c1ccc(CN)cn1 + hydrogen atom, [H]; 106.6
- C-H: CC(=O)C(O)(OB(O)c1[c]nccc1)c1ccc(CN)cn1 + hydrogen atom, [H]; 107.7
- C-H: CC(=O)C(O)(OB(O)c1cccnc1)c1ccc(CN)[c]n1 + hydrogen atom, [H]; 108.3
- C-H: CC(=O)C(O)(OB(O)c1[c]ccnc1)c1ccc(CN)cn1 + hydrogen atom, [H]; 111.5
- C-H: CC(=O)C(O)(OB(O)c1cccnc1)c1c[c]c(CN)cn1 + hydrogen atom, [H]; 112.2
- C-H: CC(=O)C(O)(OB(O)c1c[c]cnc1)c1ccc(CN)cn1 + hydrogen atom, [H]; 112.7
- O-H: CC(=O)C([O])(OB(O)c1cccnc1)c1ccc(CN)cn1 + hydrogen atom, [H]; 113.3
- C-H: CC(=O)C(O)(OB(O)c1cccnc1)c1[c]cc(CN)cn1 + hydrogen atom, [H]; 113.8
- O-H: CC(=O)C(O)(OB([O])c1cccnc1)c1ccc(CN)cn1 + hydrogen atom, [H]; 116.3
- C-B: CC(=O)C(O)(O[B]O)c1ccc(CN)cn1 + [c]1cccnc1; 122.7
- B-O: CC(=O)C(O)(O[B]c1cccnc1)c1ccc(CN)cn1 + hydroxyl radical, [OH]; 150.5

O=CC1=CCCC1B(O)O

- C-H: O=CC1=C[CH]CC1B(O)O + hydrogen atom, [H]; 77.8
- C-H: O=CC1=CCC[C]1B(O)O + hydrogen atom, [H]; 80.8
- C-H: O=[C]C1=CCCC1B(O)O + hydrogen atom, [H]; 92.4
- C-B: O=CC1=CCC[CH]1 + O[B]O; 93.8
- C-H: O=CC1=CC[CH]C1B(O)O + hydrogen atom, [H]; 96.5
- C-C: formyl radical, [CH]=O + OB(O)C1[C]=CCC1; 105.5
- C-H: O=CC1=[C]CCC1B(O)O + hydrogen atom, [H]; 114.0
- O-H: [O]B(O)C1CCC=C1C=O + hydrogen atom, [H]; 114.1
- B-O: O=CC1=CCCC1[B]O + hydroxyl radical, [OH]; 150.0

NC(Cl)C(=O)NCC(F)(F)F

- C-Cl: N[CH]C(=O)NCC(F)(F)F + chlorine atom, [Cl]; 72.4
- C-N: amino radical, [NH2] + O=C([CH]Cl)NCC(F)(F)F; 83.1
- C-C: N[CH]Cl + O=[C]NCC(F)(F)F; 83.5
- C-H: N[C](Cl)C(=O)NCC(F)(F)F + hydrogen atom, [H]; 83.7
- C-C: [CH2]NC(=O)C(N)Cl + F[C](F)F; 92.4
- C-H: NC(Cl)C(=O)N[CH]C(F)(F)F + hydrogen atom, [H]; 95.2
- C-N: [NH]C(=O)C(N)Cl + [CH2]C(F)(F)F; 97.8
- C-N: NC(Cl)[C]=O + [NH]CC(F)(F)F; 99.8
- N-H: [NH]C(Cl)C(=O)NCC(F)(F)F + hydrogen atom, [H]; 104.3
- N-H: NC(Cl)C(=O)[N]CC(F)(F)F + hydrogen atom, [H]; 109.1
- C-F: NC(Cl)C(=O)NC[C](F)F + fluorine atom, [F]; 127.8

C=Cc1ccc(C#CC)o1

- C-H: [CH2]C#Cc1ccc(C=C)o1 + hydrogen atom, [H]; 86.6
- C-H: C=[C]c1ccc(C#CC)o1 + hydrogen atom, [H]; 103.4
- C-H: [CH]=Cc1ccc(C#CC)o1 + hydrogen atom, [H]; 112.9
- C-C: [C]#Cc1ccc(C=C)o1 + methyl radical, [CH3]; 115.6
- C-H: C=Cc1[c]cc(C#CC)o1 + hydrogen atom, [H]; 119.9
- C-H: C=Cc1c[c]c(C#CC)o1 + hydrogen atom, [H]; 120.3
- C-C: vinyl radical, [CH]=C + CC#Cc1cc[c]o1; 126.3
- C-C: C=Cc1cc[c]o1 + [C]#CC; 147.1

C=CC1CC(=O)N(C=C)C1

- C-H: C=C[C]1CC(=O)N(C=C)C1 + hydrogen atom, [H]; 82.8
- C-H: C=CC1[CH]N(C=C)C(=O)C1 + hydrogen atom, [H]; 93.9
- C-H: C=CC1[CH]C(=O)N(C=C)C1 + hydrogen atom, [H]; 95.0
- C-C: vinyl radical, [CH]=C + C=CN1C[CH]CC1=O; 98.6
- C-H: C=[C]C1CC(=O)N(C=C)C1 + hydrogen atom, [H]; 108.7
- C-N: C=CC1C[N]C(=O)C1 + vinyl radical, [CH]=C; 110.4
- C-H: [CH]=CC1CC(=O)N(C=C)C1 + hydrogen atom, [H]; 111.5
- C-H: C=[C]N1CC(C=C)CC1=O + hydrogen atom, [H]; 111.6
- C-H: [CH]=CN1CC(C=C)CC1=O + hydrogen atom, [H]; 113.4

O=C(c1nn[nH]n1)N(B(O)O)C1(O)CCCNC1

- C-N: O=C([N]B(O)O)c1nn[nH]n1 + O[C]1CCCNC1; 92.6
- C-H: O=C(c1nn[nH]n1)N(B(O)O)C1(O)[CH]NCCC1 + hydrogen atom, [H]; 92.6
- C-H: O=C(c1nn[nH]n1)N(B(O)O)C1(O)CC[CH]NC1 + hydrogen atom, [H]; 93.6
- C-N: O=[C]c1nn[nH]n1 + OB(O)[N]C1(O)CCCNC1; 93.8
- C-O: O=C(c1nn[nH]n1)N(B(O)O)[C]1CCCNC1 + hydroxyl radical, [OH]; 93.9
- N-H: O=C(c1nn[nH]n1)N(B(O)O)C1(O)CCC[N]C1 + hydrogen atom, [H]; 97.3
- C-C: O=[C]N(B(O)O)C1(O)CCCNC1 + [c]1nn[nH]n1; 99.0
- C-H: O=C(c1nn[nH]n1)N(B(O)O)C1(O)C[CH]CNC1 + hydrogen atom, [H]; 100.2
- C-H: O=C(c1nn[nH]n1)N(B(O)O)C1(O)[CH]CCNC1 + hydrogen atom, [H]; 100.4
- O-H: [O]C1(N(B(O)O)C(=O)c2nn[nH]n2)CCCNC1 + hydrogen atom, [H]; 106.4
- N-H: O=C(C1=N[N]N=N1)N(B(O)O)C1(O)CCCNC1 + hydrogen atom, [H]; 112.7
- O-H: [O]B(O)N(C(=O)c1nn[nH]n1)C1(O)CCCNC1 + hydrogen atom, [H]; 114.6
- B-N: O=C([N]C1(O)CCCNC1)c1nn[nH]n1 + O[B]O; 115.6
- B-O: O=C(c1nn[nH]n1)N([B]O)C1(O)CCCNC1 + hydroxyl radical, [OH]; 144.0